# Calculated geometry and vibrations (gas phase, Å, at the energy minimum)

## COC(=O)c1ccc(CC[C@@H]2CNc3cncnc32)cn1, C15H16N4O2

37
COC(=O)c1ccc(CC[C@@H]2CNc3cncnc32)cn1 C15H16N4O2
C -5.0912 2.1672 -3.2132
O -3.8036 1.7815 -2.7238
C -3.2974 2.6103 -1.8137
O -3.8580 3.6068 -1.4212
C -1.9501 2.1877 -1.3158
C -1.3174 3.0075 -0.3858
C -0.0717 2.6246 0.0858
C 0.5037 1.4459 -0.3808
C 1.8320 0.9642 0.1304
C 1.7139 0.2871 1.4993
C 0.8715 -0.9939 1.4817
C 0.7806 -1.6364 2.8793
N 1.9358 -2.5538 2.9280
C 2.1687 -2.9650 1.6197
C 2.8999 -4.0153 1.0971
N 3.0023 -4.1679 -0.2323
C 2.3870 -3.2803 -1.0029
N 1.6602 -2.2223 -0.5990
C 1.5639 -2.0904 0.7124
C -0.2222 0.7041 -1.3164
N -1.4216 1.0545 -1.7813
H -5.0469 3.1593 -3.6548
H -5.8170 2.1712 -2.4039
H -5.3501 1.4245 -3.9582
H -1.8063 3.9127 -0.0599
H 0.4545 3.2391 0.8057
H 2.2666 0.2679 -0.5860
H 2.5129 1.8122 0.2190
H 2.7113 0.0479 1.8759
H 1.2609 0.9853 2.2081
H -0.1176 -0.7814 1.0781
H -0.1591 -2.1870 2.9792
H 0.8448 -0.8985 3.6763
H 1.8862 -3.2813 3.6224
H 3.4064 -4.7443 1.7170
H 2.4761 -3.4204 -2.0709
H 0.1913 -0.2233 -1.6955

Frequencies (harmonic, cm-1): 24, 28, 32, 55, 67, 94, 100, 146, 153, 168, 188, 239, 244, 295, 320, 338, 361, 373, 402, 415, 443, 454, 494, 537, 566, 566, 610, 627, 643, 653, 724, 759, 771, 790, 799, 819, 849, 861, 881, 897, 912, 937, 968, 979, 983, 1001, 1002, 1014, 1044, 1055, 1071, 1120, 1123, 1137, 1160, 1166, 1185, 1191, 1214, 1224, 1228, 1242, 1246, 1266, 1286, 1298, 1323, 1326, 1338, 1351, 1360, 1378, 1386, 1421, 1434, 1455, 1479, 1488, 1494, 1497, 1499, 1506, 1522, 1525, 1615, 1618, 1638, 1642, 1769, 3018, 3024, 3050, 3064, 3071, 3092, 3106, 3108, 3145, 3169, 3172, 3173, 3181, 3199, 3223, 3600
Zero-point energy: 187.7 kcal/mol
Entropy at 298.15 K (vibrations below 60 cm^-1 counted as 60): 575.9 J/(mol K)
Rotational constants (GHz): 0.697, 0.134, 0.125

## N#C[C@@H]1CCC[C@H](Cc2cccc(C(F)(F)F)c2)C1, C15H16F3N

35
N#C[C@@H]1CCC[C@H](Cc2cccc(C(F)(F)F)c2)C1 C15H16F3N
N -0.3394 4.5842 -1.4702
C -0.7494 3.5053 -1.3940
C -1.2838 2.1475 -1.2651
C -2.8117 2.1770 -1.1514
C -3.3564 0.7629 -0.9977
C -2.7245 0.0523 0.1937
C -1.2025 0.0221 0.0885
C -0.5846 -0.6899 1.2963
C 0.8999 -0.8903 1.1649
C 1.8098 -0.0930 1.8576
C 3.1803 -0.2582 1.6892
C 3.6664 -1.2285 0.8224
C 2.7643 -2.0280 0.1302
C 3.2602 -3.1180 -0.7727
F 3.2797 -4.3053 -0.1485
F 2.4799 -3.2648 -1.8510
F 4.5019 -2.8873 -1.2082
C 1.3948 -1.8643 0.2996
C -0.6522 1.4367 -0.0629
H -1.0096 1.6057 -2.1749
H -3.2374 2.6660 -2.0272
H -3.0842 2.7782 -0.2804
H -4.4405 0.7953 -0.8886
H -3.1470 0.1952 -1.9090
H -3.0039 0.5709 1.1170
H -3.1080 -0.9666 0.2735
H -0.9334 -0.5449 -0.8113
H -0.8005 -0.1113 2.1979
H -1.0721 -1.6603 1.4152
H 1.4407 0.6674 2.5336
H 3.8702 0.3726 2.2309
H 4.7285 -1.3611 0.6815
H 0.7087 -2.4978 -0.2476
H -0.8764 2.0111 0.8418
H 0.4325 1.4189 -0.1732

Frequencies (harmonic, cm-1): 6, 16, 36, 51, 106, 120, 124, 139, 186, 220, 249, 268, 310, 326, 334, 350, 385, 413, 424, 432, 466, 502, 533, 545, 557, 582, 591, 660, 673, 718, 761, 795, 816, 852, 871, 881, 899, 917, 928, 941, 948, 976, 1002, 1006, 1018, 1064, 1086, 1095, 1096, 1119, 1123, 1140, 1160, 1177, 1188, 1198, 1210, 1227, 1237, 1285, 1294, 1308, 1311, 1331, 1335, 1347, 1357, 1362, 1374, 1387, 1391, 1398, 1409, 1480, 1486, 1490, 1495, 1496, 1509, 1530, 1644, 1663, 2290, 2995, 3013, 3021, 3026, 3030, 3034, 3044, 3071, 3078, 3087, 3091, 3098, 3176, 3182, 3201, 3219
Zero-point energy: 177.8 kcal/mol
Entropy at 298.15 K (vibrations below 60 cm^-1 counted as 60): 550.3 J/(mol K)
Rotational constants (GHz): 0.628, 0.169, 0.162

## CC(=O)C[C@@H](OC(F)(F)F)C(=O)O, C6H7F3O4

20
CC(=O)C[C@@H](OC(F)(F)F)C(=O)O C6H7F3O4
C 2.4751 -1.8011 -0.5795
C 1.4800 -0.7057 -0.8200
O 1.7257 0.2705 -1.4935
C 0.1129 -0.8761 -0.1807
C -0.5057 0.4693 0.1149
O -1.8463 0.3052 0.6023
C -2.8147 0.7105 -0.2336
F -2.7438 2.0120 -0.5119
F -2.7699 0.0654 -1.4072
F -3.9772 0.4623 0.3362
C 0.2789 1.1916 1.1998
O 1.2799 0.7578 1.7041
O -0.2715 2.3689 1.5090
H 2.7553 -1.7828 0.4744
H 2.0265 -2.7739 -0.7815
H 3.3543 -1.6527 -1.1977
H -0.5229 -1.4115 -0.8884
H 0.1826 -1.4710 0.7283
H -0.4946 1.0976 -0.7749
H 0.2756 2.7637 2.1999

Frequencies (harmonic, cm-1): 20, 33, 49, 60, 78, 120, 151, 193, 226, 276, 308, 350, 432, 457, 475, 525, 546, 594, 613, 632, 660, 688, 752, 810, 847, 903, 944, 986, 1065, 1102, 1133, 1174, 1197, 1208, 1237, 1276, 1316, 1326, 1349, 1391, 1412, 1445, 1468, 1473, 1486, 1777, 1820, 3043, 3063, 3105, 3115, 3126, 3167, 3773
Zero-point energy: 86.9 kcal/mol
Entropy at 298.15 K (vibrations below 60 cm^-1 counted as 60): 485.3 J/(mol K)
Rotational constants (GHz): 1.242, 0.513, 0.424

## CCOC(=O)[C@@H]1CCC[C@H]2CCC[C@@H]21, C12H20O2

34
CCOC(=O)[C@@H]1CCC[C@H]2CCC[C@@H]21 C12H20O2
C -0.1007 4.2881 2.2976
C 0.6578 3.1245 1.7130
O -0.3094 2.2316 1.1342
C 0.2051 1.1175 0.5797
O 1.3900 0.8894 0.5558
C -0.8993 0.2274 0.0604
C -1.4135 -0.6691 1.2074
C -0.4354 -1.7839 1.5756
C -0.0903 -2.6549 0.3664
C 0.4741 -1.7829 -0.7386
C 0.7355 -2.4223 -2.0973
C 0.8135 -1.2240 -3.0739
C 0.1678 -0.0253 -2.3319
C -0.4928 -0.6598 -1.1102
H -0.6807 4.7952 1.5294
H -0.7792 3.9538 3.0799
H 0.5996 5.0015 2.7293
H 1.2268 2.5849 2.4685
H 1.3521 3.4381 0.9350
H -1.7110 0.8929 -0.2381
H -2.3533 -1.1166 0.8731
H -1.6449 -0.0553 2.0792
H -0.8687 -2.3905 2.3722
H 0.4849 -1.3469 1.9719
H 0.6190 -3.4342 0.6515
H -0.9946 -3.1584 0.0061
H 1.3980 -1.3194 -0.3825
H -0.1071 -3.0686 -2.3573
H 1.6353 -3.0359 -2.1140
H 1.8474 -1.0009 -3.3317
H 0.2937 -1.4423 -4.0053
H -0.5390 0.5216 -2.9554
H 0.9382 0.6742 -2.0070
H -1.4189 -1.1498 -1.4428

Frequencies (harmonic, cm-1): 12, 62, 76, 96, 101, 156, 157, 192, 223, 269, 311, 327, 344, 359, 404, 442, 481, 537, 591, 638, 736, 770, 782, 814, 816, 855, 879, 889, 911, 915, 919, 934, 977, 991, 1028, 1053, 1067, 1078, 1094, 1101, 1130, 1144, 1148, 1173, 1188, 1190, 1212, 1222, 1246, 1263, 1284, 1292, 1304, 1307, 1323, 1327, 1330, 1350, 1364, 1377, 1388, 1390, 1401, 1416, 1427, 1444, 1488, 1493, 1494, 1496, 1500, 1503, 1507, 1521, 1528, 1781, 2971, 3004, 3026, 3028, 3032, 3050, 3051, 3053, 3063, 3066, 3066, 3070, 3078, 3084, 3088, 3098, 3108, 3116, 3131, 3140
Zero-point energy: 192.5 kcal/mol
Entropy at 298.15 K (vibrations below 60 cm^-1 counted as 60): 488.3 J/(mol K)
Rotational constants (GHz): 1.246, 0.427, 0.362

## CCOC(=O)[C@@H]1CCC[C@H]2CCC[C@H]21, C12H20O2

34
CCOC(=O)[C@@H]1CCC[C@H]2CCC[C@H]21 C12H20O2
C -1.9556 -3.4888 2.0263
C -0.9721 -3.5655 0.8817
O -0.2232 -2.3419 0.7643
C -0.8440 -1.3387 0.1157
O -1.9317 -1.4473 -0.3935
C -0.0247 -0.0736 0.1640
C -0.3657 0.6849 1.4535
C 0.4778 1.9483 1.5622
C 0.2529 2.8574 0.3583
C 0.4543 2.1341 -0.9690
C 1.9117 1.7861 -1.3175
C 1.8365 0.5507 -2.2456
C 0.3418 0.1805 -2.3281
C -0.2779 0.7895 -1.0707
H -2.7087 -2.7289 1.8317
H -1.4402 -3.2504 2.9551
H -2.4573 -4.4480 2.1477
H -1.4772 -3.7607 -0.0614
H -0.2175 -4.3276 1.0556
H 1.0265 -0.3682 0.2148
H -0.2034 0.0373 2.3165
H -1.4274 0.9482 1.4349
H 1.5320 1.6689 1.6357
H 0.2320 2.4839 2.4802
H 0.9113 3.7274 0.4106
H -0.7721 3.2363 0.3993
H 0.0637 2.7689 -1.7697
H 2.4145 2.6299 -1.7882
H 2.4741 1.5504 -0.4134
H 2.4159 -0.2741 -1.8323
H 2.2469 0.7573 -3.2323
H 0.1734 -0.8935 -2.4091
H -0.1104 0.6446 -3.2057
H -1.3562 0.9229 -1.1713

Frequencies (harmonic, cm-1): 19, 56, 76, 92, 110, 152, 169, 202, 231, 259, 301, 337, 352, 379, 430, 453, 489, 584, 599, 664, 718, 759, 796, 811, 824, 848, 866, 893, 896, 908, 923, 926, 976, 991, 1032, 1048, 1058, 1063, 1081, 1090, 1106, 1128, 1134, 1174, 1191, 1202, 1207, 1224, 1244, 1261, 1278, 1290, 1306, 1323, 1326, 1336, 1341, 1344, 1368, 1372, 1378, 1383, 1401, 1403, 1421, 1434, 1488, 1493, 1495, 1497, 1502, 1502, 1507, 1516, 1524, 1786, 3015, 3023, 3028, 3031, 3046, 3049, 3050, 3051, 3064, 3066, 3074, 3078, 3084, 3084, 3087, 3095, 3114, 3125, 3133, 3152
Zero-point energy: 192.7 kcal/mol
Entropy at 298.15 K (vibrations below 60 cm^-1 counted as 60): 486.0 J/(mol K)
Rotational constants (GHz): 1.238, 0.440, 0.374

## C(=N/[C@@]12CCCC[C@@H]1CC2)/[C@@H]1CC[C@@H]2CCC[C@H]2N1, C17H28N2

47
C(=N/[C@@]12CCCC[C@@H]1CC2)/[C@@H]1CC[C@@H]2CCC[C@H]2N1 C17H28N2
C 1.0705 0.2502 0.3348
N 0.6147 -0.1176 1.4630
C -0.6654 0.2869 2.0006
C -1.6807 -0.8387 1.7441
C -1.5468 -1.9945 2.7289
C -1.7733 -1.5050 4.1540
C -0.7132 -0.4772 4.5333
C -0.5893 0.6365 3.5117
C -1.7129 1.6681 3.2744
C -1.2919 1.6989 1.7897
C 0.5061 1.1843 -0.7348
C -0.7529 0.6382 -1.4201
C -0.4613 -0.5605 -2.3234
C 0.6118 -0.1535 -3.3131
C 1.2087 -1.1975 -4.2489
C 2.5750 -0.5922 -4.6681
C 2.8336 0.5892 -3.7001
C 1.8420 0.3464 -2.5744
N 1.5149 1.5006 -1.7554
H 2.0593 -0.1446 0.0936
H -1.5608 -1.1952 0.7204
H -2.6910 -0.4274 1.8231
H -0.5494 -2.4324 2.6450
H -2.2669 -2.7736 2.4739
H -2.7725 -1.0651 4.2278
H -1.7449 -2.3395 4.8558
H -0.9180 -0.0526 5.5190
H 0.2513 -0.9869 4.6013
H 0.3442 1.1823 3.6656
H -2.7028 1.2333 3.4060
H -1.6574 2.6013 3.8294
H -2.0609 1.8169 1.0274
H -0.5149 2.4486 1.6466
H 0.2379 2.1254 -0.2561
H -1.1658 1.4455 -2.0292
H -1.4949 0.3873 -0.6659
H -0.1055 -1.4075 -1.7267
H -1.3755 -0.8811 -2.8261
H 0.2387 0.6899 -3.9064
H 0.5679 -1.4162 -5.1016
H 1.3575 -2.1326 -3.7046
H 3.3658 -1.3371 -4.6008
H 2.5531 -0.2462 -5.6999
H 2.5904 1.5422 -4.1722
H 3.8681 0.6367 -3.3610
H 2.2102 -0.5021 -1.9709
H 2.3469 1.8679 -1.3092

Frequencies (harmonic, cm-1): 29, 57, 63, 90, 102, 127, 147, 161, 191, 240, 256, 279, 322, 330, 346, 366, 381, 402, 429, 460, 475, 513, 518, 574, 586, 616, 624, 656, 669, 706, 770, 786, 790, 814, 826, 843, 864, 887, 896, 907, 910, 921, 932, 944, 948, 971, 975, 981, 990, 999, 1028, 1042, 1053, 1066, 1074, 1082, 1102, 1117, 1119, 1132, 1151, 1162, 1165, 1182, 1184, 1202, 1203, 1218, 1238, 1242, 1252, 1263, 1266, 1269, 1283, 1285, 1299, 1311, 1321, 1327, 1329, 1333, 1344, 1349, 1362, 1372, 1378, 1380, 1382, 1390, 1405, 1412, 1418, 1438, 1479, 1480, 1482, 1487, 1489, 1494, 1495, 1499, 1503, 1503, 1513, 1522, 1698, 2908, 3002, 3014, 3018, 3023, 3026, 3034, 3041, 3044, 3049, 3049, 3057, 3063, 3066, 3068, 3070, 3072, 3077, 3080, 3083, 3086, 3091, 3100, 3115, 3118, 3128, 3131, 3507
Zero-point energy: 270.7 kcal/mol
Entropy at 298.15 K (vibrations below 60 cm^-1 counted as 60): 544.2 J/(mol K)
Rotational constants (GHz): 0.984, 0.178, 0.170